Electron affinities of radicals (calculated, isolated molecules, 298.15 K, machine-learned potential, ±0.02 eV)

| radical | anion | electron affinity (eV) |
| --- | --- | --- |
| N#C[C]1CC(C(N)=O)OC1=O | N#C[C-]1CC(C(N)=O)OC1=O | 3.136 |
| N#CC1C[C](C(N)=O)OC1=O | N#CC1C[C-](C(N)=O)OC1=O | 2.190 |
| N#CC1CC(C([NH])=O)OC1=O | N#CC1CC(C([NH-])=O)OC1=O | 3.965 |